Calculated geometry and vibrations (isolated molecules, Å, at the energy minimum)

c1nc(NCC2CCCCC2)cs1, C10H16N2S:

Frequencies (harmonic, cm-1): 31, 48, 64, 123, 156, 196, 231, 261, 295, 332, 417, 436, 448, 470, 495, 554, 572, 628, 658, 711, 729, 796, 806, 826, 860, 873, 882, 894, 907, 935, 982, 984, 991, 1055, 1074, 1094, 1121, 1128, 1136, 1179, 1203, 1217, 1233, 1268, 1288, 1295, 1305, 1314, 1340, 1346, 1373, 1385, 1387, 1390, 1404, 1419, 1453, 1487, 1491, 1493, 1498, 1510, 1520, 1522, 1598, 2964, 2978, 3006, 3011, 3017, 3020, 3024, 3036, 3064, 3076, 3076, 3081, 3088, 3232, 3271, 3584
Zero-point energy: 6.859 eV
Entropy at 298.15 K (vibrations below 60 cm^-1 counted as 60): 460.8 J/(mol K)
Rotational constants (GHz): 2.451, 0.248, 0.236

29
c1nc(NCC2CCCCC2)cs1 C10H16N2S
H -2.112 -0.680 -0.201
H -1.437 0.249 3.422
C -4.720 -0.155 2.389
H 3.170 1.363 -1.379
H 1.957 -1.690 0.481
N -3.997 -0.263 1.312
C 2.757 0.575 -2.016
H -5.794 -0.246 2.392
C -2.666 -0.103 1.618
C -2.389 0.111 2.944
S -3.855 0.144 3.835
H 3.843 -0.989 -0.988
C 1.927 -0.726 -0.031
H -0.599 1.192 -1.406
H -0.033 0.503 1.508
H 2.478 -1.553 -1.935
C -0.364 -0.332 0.883
H 0.089 -1.156 -1.031
H 0.933 0.181 -3.079
C 0.484 -0.367 -0.377
C 2.816 -0.753 -1.269
C 0.430 0.956 -1.138
H 1.278 1.890 -2.889
H 2.313 0.020 0.673
H 0.771 1.753 -0.467
C 1.318 0.927 -2.378
H 3.377 0.534 -2.913
H -0.207 -1.251 1.465
N -1.766 -0.136 0.575

c1nc(O[C@H]2CC[C@H]3CSCC[C@@H]3O2)cc2n[nH]nc12, C13H16N4O2S:

Frequencies (harmonic, cm-1): 15, 30, 51, 94, 115, 145, 178, 214, 243, 272, 274, 313, 335, 348, 370, 376, 416, 432, 451, 466, 500, 513, 568, 591, 649, 678, 691, 704, 721, 728, 774, 789, 795, 812, 836, 843, 855, 886, 895, 929, 940, 945, 968, 993, 1006, 1013, 1030, 1052, 1087, 1098, 1105, 1132, 1155, 1173, 1181, 1188, 1197, 1230, 1232, 1242, 1267, 1277, 1283, 1310, 1316, 1322, 1329, 1340, 1350, 1367, 1386, 1393, 1406, 1408, 1411, 1426, 1468, 1475, 1477, 1482, 1485, 1490, 1500, 1520, 1594, 1668, 2977, 3022, 3030, 3037, 3040, 3042, 3053, 3082, 3095, 3096, 3109, 3111, 3138, 3184, 3230, 3648
Zero-point energy: 7.966 eV
Entropy at 298.15 K (vibrations below 60 cm^-1 counted as 60): 528.9 J/(mol K)
Rotational constants (GHz): 0.653, 0.157, 0.142

36
c1nc(O[C@H]2CC[C@H]3CSCC[C@@H]3O2)cc2n[nH]nc12 C13H16N4O2S
C -1.615 -1.966 -1.376
C -2.358 -1.271 -0.239
C -1.172 -0.938 -2.409
N 4.799 0.708 1.210
N 5.330 1.922 1.178
H -1.701 -0.630 3.071
H -0.741 -2.484 -0.974
N 4.755 2.856 0.457
H -2.046 -0.496 -2.889
H -1.856 -2.711 1.289
C -0.401 0.189 -1.754
O 0.833 -0.381 -1.312
H -0.581 -0.622 0.763
H 2.689 -1.074 0.324
C -2.580 -0.187 2.598
C -2.178 0.659 1.399
S -3.738 -1.505 2.162
C 3.702 2.187 -0.064
N 1.750 1.750 -1.313
H -2.255 -2.719 -1.839
H -3.267 -0.805 -0.634
C 3.728 0.856 0.401
C 2.728 -0.046 0.002
H -0.552 -1.387 -3.184
C 2.675 2.599 -0.935
H -3.059 1.131 0.963
C -1.483 -0.163 0.333
H -3.089 0.419 3.345
O -1.089 0.762 -0.682
H -3.359 -3.062 0.438
H -1.498 1.451 1.720
H 6.166 2.124 1.701
H -0.196 1.008 -2.435
C 1.784 0.473 -0.853
H 2.621 3.611 -1.315
C -2.750 -2.258 0.852

c1nc(O[C@H]2CC[C@@H]3CSCC[C@@H]3O2)cc2n[nH]nc12, C13H16N4O2S:

Frequencies (harmonic, cm-1): 22, 35, 43, 108, 128, 152, 159, 230, 242, 249, 283, 293, 330, 344, 357, 376, 423, 429, 454, 473, 536, 546, 577, 614, 649, 673, 682, 687, 710, 727, 727, 788, 795, 810, 825, 848, 856, 869, 901, 906, 937, 952, 979, 996, 1006, 1025, 1046, 1064, 1081, 1104, 1112, 1123, 1140, 1167, 1191, 1204, 1213, 1229, 1234, 1246, 1257, 1284, 1286, 1309, 1310, 1318, 1333, 1341, 1351, 1357, 1382, 1402, 1408, 1411, 1414, 1425, 1467, 1475, 1476, 1485, 1486, 1491, 1511, 1521, 1595, 1670, 3010, 3032, 3037, 3041, 3043, 3047, 3050, 3065, 3085, 3097, 3102, 3109, 3112, 3182, 3234, 3650
Zero-point energy: 7.970 eV
Entropy at 298.15 K (vibrations below 60 cm^-1 counted as 60): 527.1 J/(mol K)
Rotational constants (GHz): 0.954, 0.135, 0.123

36
c1nc(O[C@H]2CC[C@@H]3CSCC[C@@H]3O2)cc2n[nH]nc12 C13H16N4O2S
C -3.874 0.180 -1.673
C 4.084 -1.067 1.479
C -2.474 0.719 -1.394
H -3.455 -2.750 0.490
C 4.476 0.086 0.767
N 5.825 0.096 0.685
C -3.202 -2.041 -0.296
H -1.076 -2.120 0.066
C -0.986 2.226 -0.073
N 5.187 -1.764 1.832
C 2.206 0.631 0.570
S -4.552 -0.842 -0.347
H -2.804 1.306 0.656
H -3.871 -0.411 -2.592
H -4.576 1.003 -1.812
O 1.243 1.496 0.155
C -1.865 -1.371 -0.018
O -0.169 0.126 -0.941
H -3.177 -2.586 -1.242
H 3.738 1.870 -0.273
H -3.072 2.588 -0.508
C 3.507 0.977 0.283
H -1.380 -1.001 -2.057
H 7.107 -1.282 1.436
H -0.903 2.894 0.784
H -0.303 0.522 1.074
C 2.717 -1.309 1.707
H -2.136 1.218 -2.309
C -2.422 1.745 -0.268
N 1.813 -0.469 1.259
C -1.474 -0.413 -1.140
N 6.143 -1.016 1.331
H 2.374 -2.179 2.252
H -1.928 -0.854 0.940
H -0.637 2.760 -0.958
C -0.084 1.034 0.136

c1nc(O[C@H]2OCC[C@H]3CCSC[C@@H]3CS2)c[nH]1, C12H18N2O2S2:

Frequencies (harmonic, cm-1): 23, 26, 29, 77, 98, 129, 170, 189, 202, 226, 256, 286, 296, 307, 332, 348, 361, 418, 448, 460, 474, 507, 535, 553, 639, 662, 682, 702, 718, 729, 737, 773, 801, 811, 824, 838, 861, 875, 919, 944, 949, 973, 988, 1022, 1040, 1062, 1065, 1081, 1086, 1089, 1119, 1127, 1134, 1147, 1164, 1180, 1221, 1246, 1249, 1271, 1283, 1297, 1304, 1314, 1324, 1329, 1335, 1344, 1349, 1358, 1387, 1399, 1404, 1412, 1426, 1452, 1467, 1472, 1481, 1486, 1493, 1506, 1525, 1619, 2993, 3012, 3017, 3025, 3028, 3033, 3046, 3055, 3063, 3091, 3098, 3101, 3105, 3118, 3126, 3269, 3300, 3682
Zero-point energy: 8.146 eV
Entropy at 298.15 K (vibrations below 60 cm^-1 counted as 60): 540.9 J/(mol K)
Rotational constants (GHz): 1.057, 0.151, 0.142

36
c1nc(O[C@H]2OCC[C@H]3CCSC[C@@H]3CS2)c[nH]1 C12H18N2O2S2
H -4.631 -1.115 -2.005
C 1.877 -0.462 0.004
H -1.993 1.498 0.800
C -3.767 0.234 -0.446
H -1.311 -1.390 -1.131
C 3.279 1.499 0.806
H -6.556 -1.202 -0.314
H 4.005 -1.126 1.761
H 2.466 1.245 -1.158
O -1.027 -0.195 0.532
S 4.871 0.714 0.505
H 2.991 1.325 1.847
C -1.580 0.938 -0.034
H 2.873 -2.351 -0.091
H 3.453 2.569 0.690
H 1.116 -1.926 -1.388
O -2.587 0.651 -0.978
N -4.232 0.667 0.759
S -0.421 1.987 -0.970
C 3.144 -1.299 -0.215
C 0.959 1.952 0.204
H 0.719 -0.279 -1.821
H 0.555 1.700 1.185
H 1.314 2.982 0.255
N -5.714 -0.674 -0.184
H 5.152 -1.621 0.516
C 2.153 1.046 -0.128
H -6.069 0.207 1.729
H 3.478 -1.173 -1.249
C -4.652 -0.605 -1.062
C -0.565 -1.214 -0.356
C 0.801 -0.961 -0.978
C 4.296 -0.979 0.719
C -5.410 0.096 0.887
H 1.528 -0.641 1.030
H -0.516 -2.098 0.278

c1nc(O[C@H]2OCC[C@@H]3CCSC[C@@H]3CS2)c[nH]1, C12H18N2O2S2:

Frequencies (harmonic, cm-1): 24, 27, 31, 97, 107, 121, 137, 168, 214, 220, 268, 288, 309, 314, 328, 343, 392, 424, 446, 468, 481, 504, 562, 610, 650, 670, 680, 688, 718, 724, 738, 770, 785, 817, 823, 831, 867, 887, 916, 945, 949, 970, 985, 999, 1015, 1027, 1048, 1061, 1078, 1086, 1109, 1129, 1146, 1152, 1161, 1206, 1223, 1224, 1248, 1254, 1289, 1290, 1297, 1307, 1320, 1325, 1331, 1342, 1357, 1366, 1379, 1406, 1409, 1416, 1444, 1448, 1472, 1479, 1486, 1487, 1501, 1517, 1525, 1620, 2976, 3016, 3024, 3029, 3036, 3041, 3045, 3062, 3064, 3097, 3099, 3101, 3109, 3130, 3134, 3269, 3299, 3685
Zero-point energy: 8.151 eV
Entropy at 298.15 K (vibrations below 60 cm^-1 counted as 60): 539.0 J/(mol K)
Rotational constants (GHz): 0.835, 0.172, 0.166

36
c1nc(O[C@H]2OCC[C@@H]3CCSC[C@@H]3CS2)c[nH]1 C12H18N2O2S2
C -2.180 -1.268 -0.444
S 0.899 0.710 2.081
C -3.467 -1.768 0.203
C 1.219 -0.723 -0.605
C -1.922 -2.255 2.412
C -0.759 -1.608 1.644
H -1.211 -3.029 0.159
H 4.449 2.261 -1.565
C -0.951 -1.962 0.149
C 0.873 1.391 0.394
O 2.203 1.826 0.202
C -0.708 -0.119 2.045
H 1.794 -0.814 0.315
C 1.985 4.246 -2.217
N 1.428 3.578 -1.230
H 1.921 -0.673 -1.440
H 0.184 2.228 0.327
H 0.889 -2.797 -0.602
H -1.386 0.487 1.449
N 3.242 3.814 -2.469
H -1.063 -0.038 3.073
H -1.955 -3.329 2.217
S -3.524 -1.522 1.995
H 0.163 -2.084 1.996
H -3.598 -2.831 -0.008
H 3.862 4.173 -3.170
H -2.230 -1.497 -1.512
H 1.521 5.041 -2.773
C 2.374 2.678 -0.844
H -0.067 -1.951 -1.797
C 3.514 2.785 -1.591
H -2.100 -0.185 -0.362
O 0.462 0.487 -0.567
C 0.285 -1.900 -0.764
H -4.336 -1.241 -0.188
H -1.808 -2.112 3.486